Computed conformers of Nc1ccc(C2CC2)s1 (isolated molecules, atoms numbered as in the SMILES, hydrogens last, from a machine-learned potential, ±0.1 kcal/mol)

conformer: shape, relative energy (kcal/mol)
- 1: H10-N1-C2-C3 -14°; C4-C5-C6-C7 35°, 0.00
- 2: H10-N1-C2-C3 -12°; C4-C5-C6-C7 -37°, 1.02